Acidities, computed (isolated molecules, 298.15 K, ±0.02 eV)

**C#Cc1csc(-c2ccccc2)n1**

ion formed: atom | deprotonation enthalpy (eV)
[C-]#Cc1csc(-c2ccccc2)n1: C | 15.959

**C#Cc1csc(Br)n1**

[C-]#Cc1csc(Br)n1: C | 15.827

**C#Cc1csc(C#C)n1**

[C-]#Cc1nc(C#C)cs1: C | 15.580
[C-]#Cc1csc(C#C)n1: C | 15.899

**C#Cc1csc(C#N)n1**

[C-]#Cc1csc(C#N)n1: C | 15.602